# Bonds broken and formed, calculated (gas phase, 298.15 K, bond dissociation enthalpies in kJ/mol, ±2 kJ/mol)

C#CCC=CCC#N + OO -> C#CCC=CCO + N#CO: ΔH -169.4 kJ/mol
  broken: C-C in C#CCC=CCC#N 445.7, O-O in OO 209.5
  formed: C-O in C#CCC=CCO 332.7, C-O in N#CO 491.9

C#CCC(=O)CCO + Cl -> C#CCl + CC(=O)CCO: ΔH 62.6 kJ/mol
  broken: C-C in C#CCC(=O)CCO 493.3, Cl-H in Cl 431.1
  formed: C-Cl in C#CCl 458.6, C-H in CC(=O)CCO 403.2